# Enthalpies of isomers (calculated, isolated molecules, 298.15 K, ±1 kJ/mol)

## C13H20BrN3O2S4

{"isomer": "Cc1nnc(C(C)(C)[C@@](S)(Br)S(=O)(=O)N[C@@]23CCCC[C@@H]2S3)s1", "enthalpy_above_the_lowest_of_these_kj_per_mol": 0}
{"isomer": "Cc1nnc(C(C)(C)[C@@](S)(Br)S(=O)(=O)N[C@]23CCCC[C@H]2S3)s1", "enthalpy_above_the_lowest_of_these_kj_per_mol": 0}
{"isomer": "Cc1nnc(C(C)(C)[C@@](S)(Br)S(=O)(=O)N[C@@]23CCCC[C@H]2S3)s1", "enthalpy_above_the_lowest_of_these_kj_per_mol": 119}

## C15H18

{"isomer": "C(=C(/c1ccccc1)C1CC1)/C1CCC1", "enthalpy_above_the_lowest_of_these_kj_per_mol": 0}
{"isomer": "C(=C(\\c1ccccc1)C1CC1)/C1CCC1", "enthalpy_above_the_lowest_of_these_kj_per_mol": 0}

## C9H17N

{"isomer": "CC(C)/C(=C/CN)C1CC1", "enthalpy_above_the_lowest_of_these_kj_per_mol": 0}
{"isomer": "CC(C)/C(=C\\CN)C1CC1", "enthalpy_above_the_lowest_of_these_kj_per_mol": 1}

## C4H9N3O

{"isomer": "C/N=C(\\CN)C(N)=O", "enthalpy_above_the_lowest_of_these_kj_per_mol": 0}
{"isomer": "C/N=C(/CN)C(N)=O", "enthalpy_above_the_lowest_of_these_kj_per_mol": 8}

## C12H12BrN3O

{"isomer": "C[N@@]1[C@H](Br)[C@H]1CC(=O)c1n[nH]c2ccccc12", "enthalpy_above_the_lowest_of_these_kj_per_mol": 13}
{"isomer": "C[N@@]1[C@@H](Br)[C@@H]1CC(=O)c1n[nH]c2ccccc12", "enthalpy_above_the_lowest_of_these_kj_per_mol": 4}
{"isomer": "C[N@@]1[C@H](Br)[C@@H]1CC(=O)c1n[nH]c2ccccc12", "enthalpy_above_the_lowest_of_these_kj_per_mol": 0}
{"isomer": "C[N@]1[C@H](Br)[C@@H]1CC(=O)c1n[nH]c2ccccc12", "enthalpy_above_the_lowest_of_these_kj_per_mol": 0}

## C11H15NO

{"isomer": "OCC/C=N/CCc1ccccc1", "enthalpy_above_the_lowest_of_these_kj_per_mol": 0}
{"isomer": "OCC/C=N\\CCc1ccccc1", "enthalpy_above_the_lowest_of_these_kj_per_mol": 19}